Distorted molecules, computed positions (Å) and forces (eV/Å, ±0.009). Atoms in the order of the SMILES, hydrogens last

# CC1(CC#N)OCCO1

Energy above the relaxed shape: 7.539 eV

atom x y z Fx Fy Fz
C1 0.655 -1.533 0.994 6.341 2.914 -4.652
C2 0.263 -0.267 0.464 0.298 2.260 -1.925
C3 1.171 0.837 1.042 0.874 2.418 1.331
C4 0.950 2.231 0.394 -3.948 6.376 -6.064
N5 0.500 3.250 -0.360 3.962 -8.555 6.537
O6 0.587 -0.410 -1.008 -2.547 0.940 0.531
C7 -0.682 -0.084 -1.726 0.921 2.206 2.163
C8 -1.798 -0.410 -0.623 7.610 30.073 -0.082
O9 -1.081 0.087 0.689 -0.565 -1.749 -3.118
H10 0.297 -2.275 0.536 -3.873 -5.798 -2.788
H11 0.730 -1.486 1.919 -0.074 -0.430 8.588
H12 1.772 -1.711 0.646 -1.758 0.693 0.683
H13 1.057 1.077 2.230 0.128 -1.090 -2.809
H14 2.235 0.517 0.825 -1.149 0.578 0.417
H15 -0.801 -0.737 -2.568 0.222 -0.190 -0.469
H16 -0.608 1.096 -2.051 -0.535 -3.054 0.843
H17 -1.999 -1.177 -0.642 -6.998 -24.146 0.144
H18 -2.549 0.555 -0.796 1.091 -3.445 0.669

Bond to hydrogen, length, relaxed length, force on H away from its neighbour:
C1–H10 0.943 1.088 7.390
C1–H11 0.929 1.088 8.521
C1–H12 1.183 1.089 -1.964
C3–H13 1.217 1.090 -2.968
C3–H14 1.132 1.088 -1.323
C7–H15 1.072 1.087 0.459
C7–H16 1.226 1.090 -3.195
C8–H17 0.793 1.092 25.121
C8–H18 1.235 1.087 -3.449

# C/C=C\C=C/N

Energy above the relaxed shape: 0.263 eV

atom x y z Fx Fy Fz
C1 -1.027 1.482 1.757 0.011 0.006 0.008
C2 -0.445 0.111 1.625 0.007 0.000 -0.016
C3 0.002 -0.461 0.493 -0.007 -0.004 0.063
C4 -0.007 0.125 -0.832 0.124 -0.290 -0.008
C5 0.539 -0.448 -1.922 0.716 -0.801 -0.817
N6 1.210 -1.700 -2.037 -3.967 1.187 5.674
H7 -2.051 1.434 2.131 0.000 -0.007 0.002
H8 -0.455 2.073 2.474 -0.009 -0.012 -0.012
H9 -1.038 2.020 0.814 -0.002 0.006 0.000
H10 -0.380 -0.469 2.539 -0.002 0.002 -0.006
H11 0.390 -1.470 0.583 0.008 0.003 -0.004
H12 -0.489 1.080 -0.981 0.004 -0.045 -0.030
H13 0.463 0.050 -2.878 -0.065 0.121 0.011
H14 1.511 -2.041 -1.105 -0.088 0.152 -1.415
H15 1.828 -1.792 -2.717 3.270 -0.316 -3.451

Bond to hydrogen, length, relaxed length, force on H away from its neighbour:
C1–H7 1.091 1.091 0.001
C1–H8 1.091 1.091 -0.019
C1–H9 1.086 1.086 0.003
C2–H10 1.084 1.084 -0.006
C3–H11 1.085 1.085 0.000
C4–H12 1.080 1.080 -0.037
C5–H13 1.081 1.081 0.051
N6–H14 1.037 1.006 -1.347
N6–H15 0.923 1.003 4.761

# CC(=O)N/C=C/C=C/C=C/C(=O)O

Energy above the relaxed shape: 0.397 eV

atom x y z Fx Fy Fz
C1 5.545 0.680 -0.249 -0.423 0.262 1.580
C2 4.120 1.208 -0.387 0.769 0.013 -0.432
O3 3.904 2.357 -0.733 -0.231 -0.669 0.341
N4 3.127 0.277 -0.142 0.948 -0.330 0.179
C5 1.801 0.600 -0.218 0.735 1.727 -0.408
C6 0.816 -0.223 0.031 -0.530 -3.299 0.841
C7 -0.568 0.137 -0.037 -0.347 1.433 -0.247
C8 -1.587 -0.695 0.233 -1.526 -0.091 -0.231
C9 -2.997 -0.268 0.122 0.650 -1.738 0.421
C10 -4.061 -1.101 0.333 1.691 1.347 -0.225
C11 -5.393 -0.569 0.228 -1.997 2.275 -0.363
O12 -5.711 0.607 -0.046 0.795 -2.610 0.529
O13 -6.349 -1.505 0.499 1.390 -0.127 -0.065
H14 5.955 0.969 0.746 -0.348 0.108 -0.665
H15 6.165 1.104 -1.002 0.349 0.370 -0.550
H16 5.629 -0.389 -0.261 -0.182 -0.593 -0.259
H17 3.385 -0.668 0.136 -0.047 0.593 -0.181
H18 1.647 1.634 -0.496 -0.072 0.039 -0.024
H19 1.098 -1.312 0.319 -0.729 1.813 -0.453
H20 -0.804 1.211 -0.317 0.330 -1.369 0.346
H21 -1.419 -1.743 0.474 0.127 0.183 0.061
H22 -3.162 0.744 -0.151 -0.305 0.778 -0.196
H23 -3.904 -2.108 0.635 -0.098 -0.636 0.099
H24 -7.175 -1.055 0.420 -0.946 0.521 -0.097

Bond to hydrogen, length, relaxed length, force on H away from its neighbour:
C1–H14 1.114 1.090 -0.694
C1–H15 1.064 1.085 0.740
C1–H16 1.072 1.088 0.580
N4–H17 1.018 1.005 -0.612
C5–H18 1.082 1.081 0.054
C6–H19 1.161 1.085 -1.990
C7–H20 1.135 1.085 -1.450
C8–H21 1.088 1.084 -0.143
C9–H22 1.061 1.084 0.840
C10–H23 1.063 1.081 0.616
O13–H24 0.944 0.965 1.084

# CC(=O)C/C=N/CS(C)(=O)=O

Energy above the relaxed shape: 5.499 eV

atom x y z Fx Fy Fz
C1 2.069 1.403 -0.668 -10.511 -12.113 2.852
C2 1.232 1.707 -1.688 -1.885 2.534 -10.190
O3 1.407 2.630 -2.569 -0.574 -2.379 3.767
C4 0.127 0.557 -2.326 3.086 3.980 1.956
C5 -0.784 0.435 -1.333 -5.646 -2.846 6.767
N6 -0.889 -0.657 -0.589 1.159 0.657 -0.895
C7 -1.830 -0.766 0.527 2.436 -3.446 -0.982
S8 -0.958 -0.667 2.167 4.941 7.583 -9.168
C9 0.203 -1.964 2.046 2.006 5.337 3.896
O10 -0.291 0.731 1.990 -1.288 -4.543 1.160
O11 -1.892 -0.828 3.120 -4.559 -1.550 5.894
H12 2.812 1.826 -0.485 11.093 7.333 2.681
H13 2.380 0.209 -0.822 -0.775 2.816 0.268
H14 1.310 1.227 0.256 1.940 0.545 -1.346
H15 -0.287 1.056 -3.102 -0.623 1.311 -2.801
H16 0.559 -0.337 -2.459 1.979 -2.992 -1.035
H17 -1.522 1.197 -1.009 0.608 0.349 -0.784
H18 -2.290 -1.808 0.430 0.493 1.292 0.369
H19 -2.563 -0.068 0.453 -2.258 2.334 0.536
H20 0.770 -1.845 1.213 1.253 -0.152 -2.582
H21 -0.419 -2.686 2.230 -2.531 -5.055 0.572
H22 0.805 -1.666 2.963 -0.342 -0.994 -0.933

Bond to hydrogen, length, relaxed length, force on H away from its neighbour:
C1–H12 0.874 1.086 13.535
C1–H13 1.243 1.090 -2.931
C1–H14 1.209 1.091 -2.327
C4–H15 1.011 1.088 3.051
C4–H16 1.002 1.091 3.661
C5–H17 1.109 1.095 -0.394
C7–H18 1.143 1.088 -1.407
C7–H19 1.015 1.095 3.197
C9–H20 1.015 1.086 2.802
C9–H21 0.971 1.085 5.491
C9–H22 1.137 1.087 -1.194

# C=C[C@@H](S)S/C=C\CC(=O)O

Energy above the relaxed shape: 9.811 eV

atom x y z Fx Fy Fz
C1 2.818 2.096 2.363 15.990 -12.702 -17.264
C2 2.380 1.370 1.236 -4.424 3.559 8.177
C3 0.846 1.077 1.175 13.069 -6.813 -14.126
S4 0.568 1.868 -0.443 -2.469 -0.889 0.026
S5 0.705 -0.756 1.148 -2.508 0.625 -0.073
C6 -1.250 -0.729 1.038 4.329 0.382 2.528
C7 -1.884 -1.284 0.069 9.111 -2.047 -3.139
C8 -1.174 -2.005 -1.221 7.816 20.284 3.450
C9 -1.511 -1.115 -2.337 -2.470 2.669 -2.680
O10 -2.127 0.002 -2.242 2.754 -4.457 -0.736
O11 -1.146 -1.678 -3.616 2.491 -4.697 8.951
H12 2.322 2.511 2.869 -11.867 10.214 13.028
H13 4.095 2.053 2.274 -3.875 0.921 1.150
H14 2.980 0.936 0.601 2.918 -2.242 -3.277
H15 0.330 1.388 1.762 -10.251 6.802 12.615
H16 -0.727 1.316 -0.530 1.213 0.770 -0.413
H17 -1.599 -0.367 1.999 -0.496 0.189 -0.460
H18 -2.801 -1.290 0.028 -9.427 -0.105 -0.331
H19 0.084 -1.800 -1.104 -3.516 -1.048 -0.123
H20 -1.432 -2.801 -1.224 -5.141 -17.609 -0.851
H21 -1.447 -1.123 -4.175 -3.248 6.192 -6.450

Bond to hydrogen, length, relaxed length, force on H away from its neighbour:
C1–H12 0.821 1.081 20.358
C1–H13 1.281 1.080 -3.974
C2–H14 0.975 1.084 4.925
C3–H15 0.841 1.089 17.607
S4–H16 1.410 1.340 -1.390
C6–H17 1.085 1.083 -0.185
C7–H18 0.918 1.084 9.433
C8–H19 1.280 1.091 -3.635
C8–H20 0.837 1.091 18.339
O11–H21 0.843 0.966 9.510

# Cc1ccc(C(=O)CC(=O)F)cc1

Energy above the relaxed shape: 4.692 eV

atom x y z Fx Fy Fz
C1 3.445 -0.862 1.616 0.988 -5.753 -1.641
C2 2.160 -0.518 1.189 -8.476 0.067 -4.820
C3 0.940 -0.584 1.912 0.995 1.473 1.769
C4 -0.379 -0.136 1.438 -0.030 -1.665 3.357
C5 -0.622 0.060 0.124 5.284 0.736 -2.199
C6 -1.819 0.450 -0.427 -6.925 -1.699 9.326
O7 -2.815 0.456 0.554 3.441 0.554 -5.291
C8 -2.100 0.685 -1.748 -0.522 1.211 -7.052
C9 -3.546 0.878 -2.148 0.765 2.142 3.810
O10 -4.050 1.942 -2.145 -0.540 1.382 -1.419
F11 -4.278 -0.161 -2.002 -0.955 -2.633 -0.678
C12 0.582 0.086 -0.772 -3.201 -0.774 2.871
C13 1.762 -0.275 -0.367 4.797 -0.866 5.903
H14 3.379 -1.738 2.388 0.609 1.692 -1.418
H15 4.039 -1.113 0.658 -0.464 0.045 1.887
H16 3.777 -0.017 1.988 2.625 3.764 2.377
H17 1.069 -0.720 3.054 -0.539 -0.020 -1.881
H18 -1.270 -0.110 2.217 2.094 -0.015 -1.886
H19 -1.625 1.684 -1.983 -0.215 -1.058 -0.220
H20 -1.824 -0.066 -2.563 0.918 0.600 1.531
H21 0.555 0.255 -1.763 -0.947 0.713 -3.261
H22 2.655 -0.320 -0.939 0.298 0.104 -1.064

Bond to hydrogen, length, relaxed length, force on H away from its neighbour:
C1–H14 1.169 1.088 -2.238
C1–H15 1.155 1.088 -1.814
C1–H16 0.981 1.092 5.031
C3–H17 1.157 1.082 -1.914
C4–H18 1.184 1.081 -2.817
C8–H19 1.131 1.088 -0.979
C8–H20 1.142 1.090 -1.265
C12–H21 1.006 1.082 3.359
C13–H22 1.061 1.082 0.820